Heats of reaction (calculated, gas phase, 298.15 K, ±1.7 to 4 kJ/mol)

reaction: ΔH (kJ/mol)
CC(C)c1ccc(CN)o1 + chlorine (ClCl) ⇌ CC(CCl)c1ccc(CN)o1 + hydrogen chloride (Cl): -119
CC(C)c1ccc(CN)o1 + chlorine (ClCl) ⇌ CC(C)c1oc(CN)cc1Cl + hydrogen chloride (Cl): -114
CC(C)c1ccc(CN)o1 + chlorine (ClCl) ⇌ CC(C)(Cl)c1ccc(CN)o1 + hydrogen chloride (Cl): -129
CC(C)c1ccc(CN)o1 + nitric acid (O[N+](=O)[O-]) ⇌ CC(C)c1cc([N+](=O)[O-])c(CN)o1 + water (O): -123
CC(C)c1ccc(CN)o1 + methane (C) ⇌ ethane (CC) + CCc1ccc(CN)o1: 17
CC(C)c1ccc(CN)o1 + chlorine (ClCl) ⇌ CC(C)c1cc(Cl)c(CN)o1 + hydrogen chloride (Cl): -113
CC(C)c1ccc(CN)o1 + nitric acid (O[N+](=O)[O-]) ⇌ CC(C)c1oc(CN)cc1[N+](=O)[O-] + water (O): -121
Sc1ccc2c(S)c[nH]c2c1 + chlorine (ClCl) ⇌ Sc1cc(Cl)c2c(S)c[nH]c2c1 + hydrogen chloride (Cl): -111
Sc1ccc2c(S)c[nH]c2c1 + chlorine (ClCl) ⇌ Sc1ccc2c(S)c[nH]c2c1Cl + hydrogen chloride (Cl): -127
Sc1ccc2c(S)c[nH]c2c1 + nitric acid (O[N+](=O)[O-]) ⇌ O=[N+]([O-])c1cc(S)cc2[nH]cc(S)c12 + water (O): -110
Sc1ccc2c(S)c[nH]c2c1 + nitric acid (O[N+](=O)[O-]) ⇌ O=[N+]([O-])c1cc2c(S)c[nH]c2cc1S + water (O): -117
Nc1nc([N+](=O)[O-])c[nH]1 + chlorine (ClCl) ⇌ Nc1nc([N+](=O)[O-])c(Cl)[nH]1 + hydrogen chloride (Cl): -96
Nc1nc([N+](=O)[O-])c[nH]1 + nitric acid (O[N+](=O)[O-]) ⇌ Nc1nc([N+](=O)[O-])c([N+](=O)[O-])[nH]1 + water (O): -81
Nc1nc([N+](=O)[O-])c[nH]1 + 3 hydrogen ([H][H]) ⇌ Nc1c[nH]c(N)n1 + 2 water (O): -460
C=C=CCBr + water (O) ⇌ C=C(O)CCBr: -112
C=C=CCBr + chlorine (ClCl) ⇌ C=C=CC(Cl)Br + hydrogen chloride (Cl): -107
C=C=CCBr + hydrogen ([H][H]) ⇌ CC=CCBr: -176
C=C=CCBr + 1,3-butadiene (C=CC=C) ⇌ BrCC=C1CC=CCC1: -216
C=C=CCBr + methane (C) ⇌ C=C=CC + bromomethane (CBr): 14
C=C=CCBr + 1,3-butadiene (C=CC=C) ⇌ C=C1CC=CCC1CBr: -217
C=C=CCBr + methane (C) ⇌ allene (C=C=C) + bromoethane (CCBr): 13
C=C=CCBr + water (O) ⇌ CC(O)=CCBr: -124
C#Cc1cccc(S(=O)(=O)NCOC)c1 + chlorine (ClCl) ⇌ C#Cc1cccc(S(=O)(=O)NCOCCl)c1 + hydrogen chloride (Cl): -130
C#Cc1cccc(S(=O)(=O)NCOC)c1 + nitric acid (O[N+](=O)[O-]) ⇌ C#Cc1cccc(S(=O)(=O)NCOC)c1[N+](=O)[O-] + water (O): -97
C#Cc1cccc(S(=O)(=O)NCOC)c1 + chlorine (ClCl) ⇌ C#Cc1ccc(Cl)c(S(=O)(=O)NCOC)c1 + hydrogen chloride (Cl): -111
C#Cc1cccc(S(=O)(=O)NCOC)c1 + chlorine (ClCl) ⇌ C#Cc1cccc(S(=O)(=O)NC(Cl)OC)c1 + hydrogen chloride (Cl): -130
C#Cc1cccc(S(=O)(=O)NCOC)c1 + nitric acid (O[N+](=O)[O-]) ⇌ C#Cc1cc([N+](=O)[O-])cc(S(=O)(=O)NCOC)c1 + water (O): -116
C#Cc1cccc(S(=O)(=O)NCOC)c1 + hydrogen ([H][H]) ⇌ C=Cc1cccc(S(=O)(=O)NCOC)c1: -170
C#Cc1cccc(S(=O)(=O)NCOC)c1 + chlorine (ClCl) ⇌ C#Cc1cc(S(=O)(=O)NCOC)ccc1Cl + hydrogen chloride (Cl): -114
C#Cc1cccc(S(=O)(=O)NCOC)c1 + methane (C) ⇌ acetylene (C#C) + COCNS(=O)(=O)c1cccc(C)c1: 30
C=CCP(C)C + hydrogen chloride (Cl) ⇌ CC(Cl)CP(C)C: -69
C=CCP(C)C + methane (C) ⇌ propene (C=CC) + CP(C)C: 10
C=CCP(C)C + methane (C) ⇌ ethylene (C=C) + CCP(C)C: 26
C=CCP(C)C + hydrogen ([H][H]) ⇌ CCCP(C)C: -121
C=CCP(C)C + hydrogen bromide (Br) ⇌ CC(Br)CP(C)C: -77
C=CCP(C)C + water (O) ⇌ CC(O)CP(C)C: -52
C=CCP(C)C + chlorine (ClCl) ⇌ C=CCP(C)CCl + hydrogen chloride (Cl): -117
C=CCP(C)C + hydrogen chloride (Cl) ⇌ CP(C)CCCCl: -58
CC(C=NO)(c1nc(S)n[nH]1)S(N)(=O)=O + chlorine (ClCl) ⇌ NS(=O)(=O)C(C=NO)(CCl)c1nc(S)n[nH]1 + hydrogen chloride (Cl): -109
CC(C=NO)(c1nc(S)n[nH]1)S(N)(=O)=O + methane (C) ⇌ CC(C=NO)S(N)(=O)=O + Cc1nc(S)n[nH]1: 10
CC(C=NO)(c1nc(S)n[nH]1)S(N)(=O)=O + methane (C) ⇌ ethane (CC) + NS(=O)(=O)C(C=NO)c1nc(S)n[nH]1: 16
CC(C=NO)(c1nc(S)n[nH]1)S(N)(=O)=O + hydrogen ([H][H]) ⇌ CC(CNO)(c1nc(S)n[nH]1)S(N)(=O)=O: -80
O=C(O)Nc1ncsn1 + water (O) ⇌ Nc1ncsn1 + O=C(O)O: 9
O=C(O)Nc1ncsn1 + chlorine (ClCl) ⇌ O=C(O)Nc1nsc(Cl)n1 + hydrogen chloride (Cl): -108
O=C(O)Nc1ncsn1 + methanol (CO) ⇌ COC(=O)Nc1ncsn1 + water (O): -7
O=C(O)Nc1ncsn1 + nitric acid (O[N+](=O)[O-]) ⇌ O=C(O)Nc1nsc([N+](=O)[O-])n1 + water (O): -78
O=C(O)Nc1ncsn1 + methylamine (CN) ⇌ CNC(=O)Nc1ncsn1 + water (O): -38
C=CSC(C=C)[N+](=O)[O-] + bromine (BrBr) ⇌ C=CSC(C(Br)CBr)[N+](=O)[O-]: -115
C=CSC(C=C)[N+](=O)[O-] + water (O) ⇌ C=CC(SC(C)O)[N+](=O)[O-]: -61
C=CSC(C=C)[N+](=O)[O-] + methane (C) ⇌ propene (C=CC) + C=CSC[N+](=O)[O-]: 17
C=CSC(C=C)[N+](=O)[O-] + hydrogen ([H][H]) ⇌ C=CC(SCC)[N+](=O)[O-]: -131
C=CSC(C=C)[N+](=O)[O-] + water (O) ⇌ C=CC(SCCO)[N+](=O)[O-]: -36
C=CSC(C=C)[N+](=O)[O-] + 1,3-butadiene (C=CC=C) ⇌ C=CC(SC1CC=CCC1)[N+](=O)[O-]: -172
C=CSC(C=C)[N+](=O)[O-] + hydrogen peroxide (OO) ⇌ C=CC([N+](=O)[O-])S(=O)C=C + water (O): -200
C=CSC(C=C)[N+](=O)[O-] + hydrogen chloride (Cl) ⇌ C=CC(SC(C)Cl)[N+](=O)[O-]: -69
[N-]=[N+]=Cc1ccc(O)cc1 + chlorine (ClCl) ⇌ [N-]=[N+]=Cc1ccc(O)c(Cl)c1 + hydrogen chloride (Cl): -128
[N-]=[N+]=Cc1ccc(O)cc1 + nitric acid (O[N+](=O)[O-]) ⇌ [N-]=[N+]=Cc1ccc(O)c([N+](=O)[O-])c1 + water (O): -140
[N-]=[N+]=Cc1ccc(O)cc1 + methane (C) ⇌ diazomethane (C=[N+]=[N-]) + Cc1ccc(O)cc1: 29
[N-]=[N+]=Cc1ccc(O)cc1 + water (O) ⇌ OCc1ccc(O)cc1 + nitrogen (N#N): -221
[N-]=[N+]=Cc1ccc(O)cc1 + chlorine (ClCl) ⇌ [N-]=[N+]=Cc1ccc(O)cc1Cl + hydrogen chloride (Cl): -122
[N-]=[N+]=Cc1ccc(O)cc1 + nitric acid (O[N+](=O)[O-]) ⇌ [N-]=[N+]=Cc1ccc(O)cc1[N+](=O)[O-] + water (O): -118
COCC=Cc1cccc(C(N)=O)c1 + hydrogen bromide (Br) ⇌ COCC(Br)Cc1cccc(C(N)=O)c1: -71
COCC=Cc1cccc(C(N)=O)c1 + chlorine (ClCl) ⇌ COCC=Cc1cc(C(N)=O)ccc1Cl + hydrogen chloride (Cl): -119
COCC=Cc1cccc(C(N)=O)c1 + methane (C) ⇌ COCC=Cc1cccc(C)c1 + formamide (NC=O): 35
COCC=Cc1cccc(C(N)=O)c1 + bromine (BrBr) ⇌ COCC(Br)C(Br)c1cccc(C(N)=O)c1: -108
COCC=Cc1cccc(C(N)=O)c1 + hydrogen ([H][H]) ⇌ COCCCc1cccc(C(N)=O)c1: -119
COCC=Cc1cccc(C(N)=O)c1 + nitric acid (O[N+](=O)[O-]) ⇌ COCC=Cc1ccc([N+](=O)[O-])c(C(N)=O)c1 + water (O): -104
COCC=Cc1cccc(C(N)=O)c1 + hydrogen chloride (Cl) ⇌ COCCC(Cl)c1cccc(C(N)=O)c1: -57
COCC=Cc1cccc(C(N)=O)c1 + chlorine (ClCl) ⇌ NC(=O)c1cccc(C=CCOCCl)c1 + hydrogen chloride (Cl): -133
CCc1cccc(C)c1 + chlorine (ClCl) ⇌ CCc1cccc(CCl)c1 + hydrogen chloride (Cl): -115
CCc1cccc(C)c1 + chlorine (ClCl) ⇌ CCc1cc(C)ccc1Cl + hydrogen chloride (Cl): -126
CCc1cccc(C)c1 + chlorine (ClCl) ⇌ Cc1cccc(C(C)Cl)c1 + hydrogen chloride (Cl): -127
CCc1cccc(C)c1 + nitric acid (O[N+](=O)[O-]) ⇌ CCc1ccc([N+](=O)[O-])c(C)c1 + water (O): -123
CCc1cccc(C)c1 + methane (C) ⇌ ethane (CC) + Cc1cccc(C)c1: 11
CCc1cccc(C)c1 + chlorine (ClCl) ⇌ CCc1cccc(C)c1Cl + hydrogen chloride (Cl): -129
CCc1cccc(C)c1 + nitric acid (O[N+](=O)[O-]) ⇌ CCc1cc(C)ccc1[N+](=O)[O-] + water (O): -122